## Calculated proton affinities (isolated molecules, 298.15 K, machine-learned potential, ±2 kJ/mol)

### CCCc1ccns1

| ion formed | atom | proton affinity (kJ/mol) |
| --- | --- | --- |
| CCCc1cc[nH+]s1 | N | 906.6 |

### CC(C)CN(C)C(=O)CC#N

| ion formed | atom | proton affinity (kJ/mol) |
| --- | --- | --- |
| CC(C)CN(C)C(=[OH+])CC#N | O | 883.2 |
| CC(C)CN(C)C(=O)CC#[NH+] | N | 815.6 |

### C1CC2SCNCC2N1

| ion formed | atom | proton affinity (kJ/mol) |
| --- | --- | --- |
| C1CC2SCNCC2[NH2+]1 | N | 974.3 |
| C1CC2SC[NH2+]CC2N1 | N | 952.5 |
| C1CC2[SH+]CNCC2N1 | S | 865.7 |